**Bond dissociation enthalpies, calculated (gas phase, 298.15 K, from a machine-learned potential, ±0.4 kcal/mol)**

**CC(C)CC#CS(C)(=O)=O**

| bond | radicals formed | bond dissociation enthalpy (kcal/mol) |
| --- | --- | --- |
| C-C | [CH3] + C[CH]CC#CS(C)(=O)=O | 90.2 |
| C-C | C[CH]C + [CH2]C#CS(C)(=O)=O | 78.4 |
| C-C | [CH2]C(C)C + [C]#CS(C)(=O)=O | 128.7 |
| C-S | [C]#CCC(C)C + C[S](=O)=O | 97.1 |
| C-S | CC(C)CC#C[S](=O)=O + [CH3] | 74.0 |
| C-H | [CH2]C(C)CC#CS(C)(=O)=O + [H] | 102.1 |
| C-H | C[C](C)CC#CS(C)(=O)=O + [H] | 97.9 |
| C-H | CC(C)[CH]C#CS(C)(=O)=O + [H] | 89.3 |
| C-H | [CH2]S(=O)(=O)C#CCC(C)C + [H] | 104.4 |

**CCC#CCBr**

| bond | radicals formed | bond dissociation enthalpy (kcal/mol) |
| --- | --- | --- |
| C-C | [CH3] + [CH2]C#CCBr | 78.3 |
| C-C | [CH2]C + [C]#CCBr | 125.5 |
| C-C | [C]#CCC + [CH2]Br | 121.8 |
| C-Br | [CH2]C#CCC + [Br] | 57.0 |
| C-H | [CH2]CC#CCBr + [H] | 102.5 |
| C-H | C[CH]C#CCBr + [H] | 87.8 |
| C-H | CCC#C[CH]Br + [H] | 88.0 |

**CCC#CCC(=O)O**

| bond | radicals formed | bond dissociation enthalpy (kcal/mol) |
| --- | --- | --- |
| C-C | [CH3] + [CH2]C#CCC(=O)O | 79.0 |
| C-C | [CH2]C + [C]#CCC(=O)O | 125.1 |
| C-C | [C]#CCC + [CH2]C(=O)O | 118.2 |
| C-C | [CH2]C#CCC + O=[C]O | 79.0 |
| C-O | CCC#CC[C]=O + [OH] | 108.8 |
| C-H | [CH2]CC#CCC(=O)O + [H] | 102.5 |
| C-H | C[CH]C#CCC(=O)O + [H] | 88.6 |
| C-H | CCC#C[CH]C(=O)O + [H] | 84.5 |
| O-H | CCC#CCC([O])=O + [H] | 109.2 |

**CCC#CCCO**

| bond | radicals formed | bond dissociation enthalpy (kcal/mol) |
| --- | --- | --- |
| C-C | [CH3] + [CH2]C#CCCO | 78.7 |
| C-C | [CH2]C + [C]#CCCO | 123.9 |
| C-C | [C]#CCC + [CH2]CO | 125.7 |
| C-C | [CH2]C#CCC + [CH2]O | 76.5 |
| C-O | [CH2]CC#CCC + [OH] | 96.3 |
| C-H | [CH2]CC#CCCO + [H] | 102.3 |
| C-H | C[CH]C#CCCO + [H] | 88.5 |
| C-H | CCC#C[CH]CO + [H] | 90.2 |
| C-H | CCC#CC[CH]O + [H] | 95.6 |
| O-H | CCC#CCC[O] + [H] | 105.9 |